# Computed bond strengths of COC(=O)c1cc(Cl)ncn1 (isolated molecules, 298.15 K, from a machine-learned potential, ±2 kJ/mol)

bond: radicals formed; bond dissociation enthalpy (kJ/mol)
- C-O: methyl radical, [CH3] + [O]C(=O)c1cc(Cl)ncn1; 374.1
- C-O: methoxy radical, C[O] + O=[C]c1cc(Cl)ncn1; 426.3
- C-C: CO[C]=O + Clc1c[c]ncn1; 414.3
- C-Cl: COC(=O)c1c[c]ncn1 + chlorine atom, [Cl]; 386.0
- C-H: [CH2]OC(=O)c1cc(Cl)ncn1 + hydrogen atom, [H]; 416.3
- C-H: COC(=O)c1[c]c(Cl)ncn1 + hydrogen atom, [H]; 490.9
- C-H: COC(=O)c1cc(Cl)n[c]n1 + hydrogen atom, [H]; 459.5